Calculated heats of reaction (isolated molecules, 298.15 K, ±1 kcal/mol):

| reaction | reaction enthalpy (kcal/mol) | Gibbs energy of reaction (kcal/mol) |
| --- | --- | --- |
| Cc1cc(NC(C)(C)C)ccc1C=NO + ClCl (chlorine) = Cc1cc(NC(C)(C)C)cc(Cl)c1C=NO + Cl (hydrogen chloride) | -28.2 | -27.8 |
| Cc1cc(NC(C)(C)C)ccc1C=NO + [H][H] (hydrogen) = Cc1cc(NC(C)(C)C)ccc1CNO | -11.7 | -3.5 |
| Cc1cc(NC(C)(C)C)ccc1C=NO + ClCl (chlorine) = CC(C)(C)Nc1ccc(C=NO)c(CCl)c1 + Cl (hydrogen chloride) | -27.6 | -27.0 |
| Cc1cc(NC(C)(C)C)ccc1C=NO + O[N+](=O)[O-] (nitric acid) = Cc1cc(NC(C)(C)C)cc([N+](=O)[O-])c1C=NO + O (water) | -26.4 | -24.9 |
| Cc1cc(NC(C)C2CCNCN2)c2c(c1F)CCCC2 + ClCl (chlorine) = Cc1c(F)c2c(c(NC(C)C3CCNCN3)c1Cl)CCCC2 + Cl (hydrogen chloride) | -26.5 | -25.4 |
| Cc1cc(NC(C)C2CCNCN2)c2c(c1F)CCCC2 + C (methane) = CC1CCNCN1 + CCNc1cc(C)c(F)c2c1CCCC2 | 5.1 | 1.5 |
| Cc1cc(NC(C)C2CCNCN2)c2c(c1F)CCCC2 + ClCl (chlorine) = Cc1cc(NC(C)C2CC(Cl)NCN2)c2c(c1F)CCCC2 + Cl (hydrogen chloride) | -32.1 | -31.3 |
| Cc1cc(NC(C)C2CCNCN2)c2c(c1F)CCCC2 + O[N+](=O)[O-] (nitric acid) = Cc1c(F)c2c(c(NC(C)C3CCNCN3)c1[N+](=O)[O-])CCCC2 + O (water) | -21.3 | -19.6 |
| Cc1cc(NC=O)cc(C(F)(F)CC[Si](C)(C)C)c1OC(F)(F)F + ClCl (chlorine) = Cc1cc(NC=O)cc(C(F)(F)C(Cl)C[Si](C)(C)C)c1OC(F)(F)F + Cl (hydrogen chloride) | -28.8 | -27.8 |
| Cc1cc(NC=O)cc(C(F)(F)CC[Si](C)(C)C)c1OC(F)(F)F + ClCl (chlorine) = Cc1c(Cl)c(NC=O)cc(C(F)(F)CC[Si](C)(C)C)c1OC(F)(F)F + Cl (hydrogen chloride) | -27.7 | -26.3 |
| Cc1cc(NC=O)cc(C(F)(F)CC[Si](C)(C)C)c1OC(F)(F)F + O (water) = Cc1cc(N)cc(C(F)(F)CC[Si](C)(C)C)c1OC(F)(F)F + O=CO (formic acid) | 1.6 | 0.0 |
| Cc1cc(NC=O)cc(C(F)(F)CC[Si](C)(C)C)c1OC(F)(F)F + O[N+](=O)[O-] (nitric acid) = Cc1c(OC(F)(F)F)c(C(F)(F)CC[Si](C)(C)C)cc(NC=O)c1[N+](=O)[O-] + O (water) | -24.6 | -22.4 |
| Cc1cc(NN)ccc1C=NO + [H][H] (hydrogen) = Cc1cc(NN)ccc1CNO | -12.0 | -3.8 |
| Cc1cc(NN)ccc1C=NO + O[N+](=O)[O-] (nitric acid) = Cc1cc(NN)c([N+](=O)[O-])cc1C=NO + O (water) | -31.5 | -30.6 |
| Cc1cc(NN)ccc1C=NO + ClCl (chlorine) = NNc1ccc(C=NO)c(CCl)c1 + Cl (hydrogen chloride) | -27.1 | -26.4 |
| Cc1cc(NN)ccc1C=NO + C (methane) = C=NO + Cc1ccc(NN)cc1C | 8.4 | 6.1 |